Calculated bond lengths and angles (isolated molecules, atoms numbered as in the SMILES, hydrogens last)

**C[C@H](CN(C(=O)O)c1cncnn1)[C@]12CCCCC[C@H]1CCN2**

| bond | length (Å) |
| --- | --- |
| C1-C2 | 1.526 |
| C2-C3 | 1.531 |
| C3-N4 | 1.476 |
| N4-C5 | 1.371 |
| C5=O6 | 1.210 |
| C5-O7 | 1.348 |
| N4-C8 | 1.403 |
| C8:C9 | 1.414 |
| C9:N10 | 1.316 |
| N10:C11 | 1.342 |
| C11:N12 | 1.320 |
| N12:N13 | 1.335 |
| C2-C14 | 1.552 |
| C14-C15 | 1.532 |
| C15-C16 | 1.531 |
| C16-C17 | 1.525 |
| C17-C18 | 1.522 |
| C18-C19 | 1.527 |
| C19-C20 | 1.532 |
| C20-C21 | 1.531 |
| C21-C22 | 1.524 |
| C22-N23 | 1.470 |
| N13:C8 | 1.325 |
| C20-C14 | 1.562 |
| N23-C14 | 1.485 |

| angle | value (degrees) |
| --- | --- |
| C1-C2-C3 | 108.4 |
| C1-C2-C14 | 114.1 |
| C3-C2-C14 | 110.6 |
| C2-C3-N4 | 111.6 |
| C3-N4-C5 | 122.3 |
| C3-N4-C8 | 117.4 |
| C5-N4-C8 | 120.0 |
| N4-C5-O6 | 125.8 |
| N4-C5-O7 | 112.1 |
| O6-C5-O7 | 122.1 |
| N4-C8-C9 | 124.3 |
| N4-C8-N13 | 115.0 |
| C9-C8-N13 | 120.6 |
| C8-C9-N10 | 119.9 |

**C[C@H](CN(C)C)[C@](C)(C1CCCCC1)[C@H]1CC[C@@H](F)C1**

| bond | length (Å) |
| --- | --- |
| C1-C2 | 1.531 |
| C2-C3 | 1.539 |
| C3-N4 | 1.461 |
| N4-C5 | 1.452 |
| N4-C6 | 1.452 |
| C2-C7 | 1.565 |
| C7-C8 | 1.536 |
| C7-C9 | 1.567 |
| C9-C10 | 1.538 |
| C10-C11 | 1.527 |
| C11-C12 | 1.522 |
| C12-C13 | 1.522 |
| C13-C14 | 1.526 |
| C7-C15 | 1.549 |
| C15-C16 | 1.533 |
| C16-C17 | 1.525 |
| C17-C18 | 1.517 |
| C18-F19 | 1.405 |
| C18-C20 | 1.530 |
| C14-C9 | 1.535 |
| C20-C15 | 1.553 |

| angle | value (degrees) |
| --- | --- |
| C1-C2-C3 | 108.0 |
| C1-C2-C7 | 113.4 |
| C3-C2-C7 | 114.7 |
| C2-C3-N4 | 114.3 |
| C3-N4-C5 | 111.0 |
| C3-N4-C6 | 109.8 |
| C5-N4-C6 | 109.3 |
| C2-C7-C8 | 109.3 |
| C2-C7-C9 | 108.9 |
| C2-C7-C15 | 107.9 |
| C8-C7-C9 | 107.1 |
| C8-C7-C15 | 107.6 |
| C9-C7-C15 | 115.8 |
| C7-C9-C10 | 116.7 |

**C[C@H](CN(C)C)[C@](C)(C1CCCCC1)[C@@H]1CC[C@@H](F)C1**

| bond | length (Å) |
| --- | --- |
| C1-C2 | 1.531 |
| C2-C3 | 1.532 |
| C3-N4 | 1.461 |
| N4-C5 | 1.452 |
| N4-C6 | 1.452 |
| C2-C7 | 1.562 |
| C7-C8 | 1.537 |
| C7-C9 | 1.562 |
| C9-C10 | 1.533 |
| C10-C11 | 1.527 |
| C11-C12 | 1.524 |
| C12-C13 | 1.524 |
| C13-C14 | 1.527 |
| C7-C15 | 1.556 |
| C15-C16 | 1.558 |
| C16-C17 | 1.533 |
| C17-C18 | 1.512 |
| C18-F19 | 1.401 |
| C18-C20 | 1.513 |
| C14-C9 | 1.537 |
| C20-C15 | 1.545 |

| angle | value (degrees) |
| --- | --- |
| C1-C2-C3 | 108.2 |
| C1-C2-C7 | 116.5 |
| C3-C2-C7 | 114.9 |
| C2-C3-N4 | 111.8 |
| C3-N4-C5 | 110.3 |
| C3-N4-C6 | 110.9 |
| C5-N4-C6 | 109.3 |
| C2-C7-C8 | 107.3 |
| C2-C7-C9 | 116.9 |
| C2-C7-C15 | 108.0 |
| C8-C7-C9 | 108.1 |
| C8-C7-C15 | 108.7 |
| C9-C7-C15 | 107.6 |
| C7-C9-C10 | 116.3 |

**C[C@H](CN(C)C)[C@H]1CCC[C@@](N)(NC(F)(F)F)C1**

| bond | length (Å) |
| --- | --- |
| C1-C2 | 1.527 |
| C2-C3 | 1.529 |
| C3-N4 | 1.456 |
| N4-C5 | 1.452 |
| N4-C6 | 1.452 |
| C2-C7 | 1.535 |
| C7-C8 | 1.527 |
| C8-C9 | 1.525 |
| C9-C10 | 1.525 |
| C10-C11 | 1.528 |
| C11-N12 | 1.450 |
| C11-N13 | 1.488 |
| N13-C14 | 1.394 |
| C14-F15 | 1.338 |
| C14-F16 | 1.355 |
| C14-F17 | 1.336 |
| C11-C18 | 1.532 |
| C18-C7 | 1.527 |

| angle | value (degrees) |
| --- | --- |
| C1-C2-C3 | 108.3 |
| C1-C2-C7 | 114.2 |
| C3-C2-C7 | 112.2 |
| C2-C3-N4 | 114.8 |
| C3-N4-C5 | 109.7 |
| C3-N4-C6 | 111.3 |
| C5-N4-C6 | 109.6 |
| C2-C7-C8 | 112.8 |
| C2-C7-C18 | 113.2 |
| C8-C7-C18 | 109.3 |
| C7-C8-C9 | 110.8 |
| C8-C9-C10 | 111.0 |
| C9-C10-C11 | 111.1 |
| C10-C11-N12 | 108.8 |